Reaction enthalpies from bond strengths, calculated (gas phase, 298.15 K, bond dissociation enthalpies in kJ/mol, from a machine-learned potential, ±2 kJ/mol)

N#CC1(N)CCC1 + hydrogen peroxide (OO) -> NC1(O)CCC1 + N#CO; broken C-C in N#CC1(N)CCC1 478.3, O-O in hydrogen peroxide (OO) 209.5; formed C-O in NC1(O)CCC1 404.3, C-O in N#CO 491.9; ΔH 687.8 - 896.2 = -208.4 kJ/mol

N#CC=Cc1cccs1 + hydrogen fluoride (F) -> N#CC=CF + thiophene (c1ccsc1); broken C-C in N#CC=Cc1cccs1 526.6, F-H in hydrogen fluoride (F) 570.3; formed C-F in N#CC=CF 523.4, C-H in thiophene (c1ccsc1) 493.2; ΔH 1096.9 - 1016.6 = 80.3 kJ/mol

C#CN1CCN(O)CC1 + hydrogen ([H][H]) -> acetylene (C#C) + ON1CCNCC1; broken C-N in C#CN1CCN(O)CC1 478.9, H-H in hydrogen ([H][H]) 435.4; formed C-H in acetylene (C#C) 557.2, N-H in ON1CCNCC1 396.9; ΔH 914.3 - 954.1 = -39.8 kJ/mol